# Calculated bonds broken and formed (gas phase, 298.15 K, bond dissociation enthalpies in kJ/mol, from a machine-learned potential, ±2 kJ/mol)

C=C(C)CCCC1CO1 + hydrogen fluoride (F) -> C=C(C)CF + ethyloxirane (CCC1CO1): ΔH 50.2 kJ/mol
  broken: C-C in C=C(C)CCCC1CO1 319.6, F-H in hydrogen fluoride (F) 570.3
  formed: C-F in C=C(C)CF 413.8, C-H in ethyloxirane (CCC1CO1) 425.9